**Computed geometry (gas phase, Å, at the energy minimum)**

25
C11H10N2O2
N -3.101 -1.387 3.812
C -1.403 -0.441 2.700
C 0.271 0.350 0.904
O 0.256 1.088 3.145
C -2.886 -1.993 2.692
H -3.406 -2.843 2.288
H 0.776 -0.712 -4.193
H -2.051 0.309 4.650
H -0.512 -0.392 -2.313
H 3.096 1.311 -0.724
H 0.305 0.995 -4.176
H 1.790 0.480 -4.994
H 2.739 1.092 -3.018
N 1.945 0.484 -2.934
H -1.449 -0.499 -0.070
C -2.147 -0.384 3.834
C 1.154 0.308 -4.131
C -0.249 0.381 2.286
C 2.098 0.918 -0.575
C 1.554 0.875 0.688
C 0.079 -0.047 -1.478
C -0.452 -0.107 -0.197
H 2.107 1.247 1.538
C 1.369 0.456 -1.686
O -1.880 -1.489 1.951

Structure: CNc1ccc(C(=O)c2cnco2)cc1

36
C12H22O2
H -1.296 0.457 4.077
H -2.100 -2.393 -0.769
C -0.276 0.400 3.722
H 0.084 1.899 -1.224
C 1.562 -0.200 -3.533
C 0.885 1.494 -1.843
H 1.098 -1.207 3.068
C -0.796 0.575 -3.439
H -0.252 -1.751 -2.247
H 1.795 0.584 -4.255
C 0.404 -0.932 3.849
C 0.015 1.260 2.515
C 0.132 -0.921 -1.647
H 1.181 2.270 -2.551
H 1.743 0.681 4.586
O -0.123 -0.030 0.549
H -0.156 -1.751 4.271
C -0.862 -0.654 -0.531
H 0.487 0.150 5.793
H 1.060 -1.272 -1.187
H 2.469 -0.423 -2.970
H -1.630 0.909 -2.820
C 0.437 0.245 -2.599
C -0.820 0.786 1.355
H 1.736 1.278 -1.197
O -1.982 1.069 1.193
H 1.071 1.194 2.259
H -2.138 -1.695 0.854
H -1.123 -0.297 -4.008
C -1.495 -1.921 0.005
H -1.639 0.042 -0.842
H -0.571 1.375 -4.145
H 1.277 -1.096 -4.087
H -0.723 -2.623 0.320
C 0.789 0.204 4.759
H -0.244 2.298 2.716

Structure: C[C@H](CC(C)(C)C)OC(=O)CC1CC1

30
C13H16S
H -0.704 0.907 1.866
H 4.768 0.478 -0.612
H 0.608 -0.963 1.229
C -2.419 -0.286 2.433
H -1.987 -0.442 -1.411
H -3.195 0.818 0.136
C 2.294 -0.435 0.019
C 1.806 0.342 -2.186
C 0.934 -0.578 0.273
C -2.245 -1.550 1.643
S -1.728 2.456 -0.584
C 2.753 0.029 -1.213
H -1.715 -2.532 -0.128
H 3.009 -0.693 0.789
C 0.446 0.204 -1.934
H -2.153 1.847 2.177
C -1.838 -1.579 0.372
C -2.110 0.892 0.251
H 2.134 0.701 -3.153
C -0.014 -0.249 -0.697
C -1.789 0.919 1.738
H -2.476 -2.484 2.142
C -1.504 -0.352 -0.435
H -0.271 0.464 -2.701
H -3.487 -0.106 2.587
H 4.409 0.865 -2.296
C 4.223 0.151 -1.496
H -1.991 -0.414 3.429
H 4.640 -0.808 -1.805
H -0.400 2.397 -0.431

Structure: Cc1ccc([C@H]2C=CCC[C@H]2S)cc1